# Conformers (calculated, gas phase, atoms numbered as in the SMILES, hydrogens last, from a machine-learned potential, ±0.4 kJ/mol)

## C[P@@](COC[C@@H](O)c1ccccc1)c1nc[nH]n1

conformer  shape                                                                                                                      ΔE (kJ/mol)
1          C1-P2-C3-O4 48°; P2-C3-O4-C5 165°; C3-O4-C5-C6 -97°; O4-C5-C6-O7 63°; C5-C6-O7-H27 -74°; hydrogen bond O7-H···N15 1.90 Å   0.0
2          C1-P2-C3-O4 49°; P2-C3-O4-C5 141°; C3-O4-C5-C6 -180°; O4-C5-C6-O7 -53°; C5-C6-O7-H27 36°; hydrogen bond O7-H···O4 2.11 Å   8.0
3          C1-P2-C3-O4 165°; P2-C3-O4-C5 -162°; C3-O4-C5-C6 89°; O4-C5-C6-O7 -68°; C5-C6-O7-H27 79°; hydrogen bond O7-H···N18 1.93 Å  11.5
4          C1-P2-C3-O4 179°; P2-C3-O4-C5 -155°; C3-O4-C5-C6 86°; O4-C5-C6-O7 58°; C5-C6-O7-H27 -59°; hydrogen bond O7-H···N18 2.06 Å  12.5
5          C1-P2-C3-O4 45°; P2-C3-O4-C5 152°; C3-O4-C5-C6 -83°; O4-C5-C6-O7 168°; C5-C6-O7-H27 79°                                    13.9

## C[P@@](COC[C@H](O)c1ccccc1)c1nc[nH]n1

conformer  shape                                                                                                                     ΔE (kJ/mol)
1          C1-P2-C3-O4 51°; P2-C3-O4-C5 159°; C3-O4-C5-C6 -92°; O4-C5-C6-O7 65°; C5-C6-O7-H27 -80°; hydrogen bond O7-H···N15 1.92 Å  0.0
2          C1-P2-C3-O4 44°; P2-C3-O4-C5 173°; C3-O4-C5-C6 -72°; O4-C5-C6-O7 -52°; C5-C6-O7-H27 59°; hydrogen bond O7-H···N18 1.99 Å  7.3
3          C1-P2-C3-O4 34°; P2-C3-O4-C5 76°; C3-O4-C5-C6 163°; O4-C5-C6-O7 -57°; C5-C6-O7-H27 45°; hydrogen bond O7-H···O4 2.22 Å    16.1
4          C1-P2-C3-O4 174°; P2-C3-O4-C5 75°; C3-O4-C5-C6 178°; O4-C5-C6-O7 -56°; C5-C6-O7-H27 44°; hydrogen bond O7-H···O4 2.19 Å   20.7
5          C1-P2-C3-O4 -74°; P2-C3-O4-C5 -76°; C3-O4-C5-C6 176°; O4-C5-C6-O7 -56°; C5-C6-O7-H27 46°; hydrogen bond O7-H···O4 2.20 Å  22.6